Calculated positions (Å), relaxed molecules. Atoms in the order of the SMILES, hydrogens last

atom x y z
C1 -1.356 -1.668 -2.137
C2 -0.674 -0.589 -2.529
C3 -0.452 0.627 -1.730
N4 0.232 1.552 -2.299
C5 -0.973 0.708 -0.325
Si6 0.300 0.164 0.967
C7 1.768 1.312 0.858
C8 0.842 -1.594 0.661
C9 -0.502 0.307 2.647
H10 -1.815 -1.740 -1.161
H11 -1.469 -2.519 -2.794
H12 -0.225 -0.551 -3.513
H13 0.333 2.352 -1.674
H14 -1.228 1.746 -0.101
H15 -1.885 0.121 -0.200
H16 1.481 2.342 1.072
H17 2.216 1.285 -0.136
H18 2.535 1.026 1.579
H19 1.589 -1.892 1.400
H20 1.283 -1.706 -0.329
H21 0.006 -2.290 0.734
H22 -1.381 -0.336 2.724
H23 -0.819 1.331 2.848
H24 0.193 0.014 3.436

Bonds of each atom but hydrogen, with their lengths:
C1: C2 1.335, H10 1.081, H11 1.081
C2: C1 1.335, C3 1.472, H12 1.082
C3: C2 1.472, N4 1.283, C5 1.501
N4: C3 1.283, H13 1.020
C5: C3 1.501, Si6 1.894, H14 1.092, H15 1.092
Si6: C5 1.894, C7 1.867, C8 1.865, C9 1.867
C7: Si6 1.867, H16 1.090, H17 1.091, H18 1.091
C8: Si6 1.865, H19 1.092, H20 1.090, H21 1.090
C9: Si6 1.867, H22 1.092, H23 1.091, H24 1.092

Double bonds: C1=C2, C3=N4

SMILES: C=CC(=N)C[Si](C)(C)C


atom x y z
N1 0.686 -0.345 -1.496
C2 0.525 0.388 -0.478
C3 -0.349 0.143 0.723
Cl4 -1.218 -1.399 0.652
H5 0.119 -1.190 -1.410
H6 1.071 1.330 -0.427
H7 -1.091 0.935 0.809
H8 0.256 0.140 1.627

Bonds of each atom but hydrogen, with their lengths:
N1: C2 1.265, H5 1.021
C2: N1 1.265, C3 1.505, H6 1.090
C3: C2 1.505, Cl4 1.771, H7 1.089, H8 1.088
Cl4: C3 1.771

Double bond: N1=C2

SMILES: N=CCCl


atom x y z
O1 -1.118 1.825 -0.013
C2 -0.761 0.535 -0.525
C3 0.676 0.491 -0.929
C4 1.563 -0.316 -0.345
O5 1.265 -1.225 0.626
C6 -0.044 -1.287 1.001
C7 -1.018 -0.536 0.486
H8 -0.569 1.979 0.761
H9 -1.413 0.421 -1.391
H10 1.025 1.168 -1.695
H11 2.612 -0.344 -0.592
H12 -0.193 -2.036 1.761
H13 -2.024 -0.675 0.852

Bonds of each atom but hydrogen, with their lengths:
O1: C2 1.433, H8 0.961
C2: O1 1.433, C3 1.493, C7 1.495, H9 1.090
C3: C2 1.493, C4 1.334, H10 1.080
C4: C3 1.334, O5 1.363, H11 1.078
O5: C4 1.363, C6 1.363
C6: O5 1.363, C7 1.333, H12 1.077
C7: C2 1.495, C6 1.333, H13 1.079

Double bonds: C3=C4, C6=C7

SMILES: OC1C=COC=C1